# Bonds broken and formed, computed (isolated molecules, 298.15 K, bond dissociation enthalpies in kJ/mol, from a machine-learned potential, ±2 kJ/mol)

CC(=O)OCC(=O)N(C)CCN + hydrogen fluoride (F) → CC(=O)OCC(=O)F + CNCCN: ΔH 59.9 kJ/mol
  broken: C-N in CC(=O)OCC(=O)N(C)CCN 385.3, F-H in hydrogen fluoride (F) 570.3
  formed: C-F in CC(=O)OCC(=O)F 504.9, N-H in CNCCN 390.8

CC(=O)OCC(=O)N(C)COC(C)=O + hydrogen bromide (Br) → bromomethane (CBr) + CC(=O)OCNC(=O)COC(C)=O: ΔH -13.8 kJ/mol
  broken: C-N in CC(=O)OCC(=O)N(C)COC(C)=O 383.3, Br-H in hydrogen bromide (Br) 364.7
  formed: C-Br in bromomethane (CBr) 293.5, N-H in CC(=O)OCNC(=O)COC(C)=O 468.3

CC(=O)OCC(=O)N(C)CS + hydrogen fluoride (F) → CN(CS)C(=O)CF + acetic acid (CC(=O)O): ΔH 20.3 kJ/mol
  broken: C-O in CC(=O)OCC(=O)N(C)CS 349.0, F-H in hydrogen fluoride (F) 570.3
  formed: C-F in CN(CS)C(=O)CF 441.7, O-H in acetic acid (CC(=O)O) 457.3

CC(=O)OCC(=O)N(C)Cc1ccccc1 + hydrogen ([H][H]) → CN(Cc1ccccc1)C(=O)CO + acetaldehyde (CC=O): ΔH 25.2 kJ/mol
  broken: O-C in CC(=O)OCC(=O)N(C)Cc1ccccc1 421.4, H-H in hydrogen ([H][H]) 435.4
  formed: O-H in CN(Cc1ccccc1)C(=O)CO 458.7, C-H in acetaldehyde (CC=O) 372.9

CC(=O)OCN(C)C(=O)CC#N + hydrogen bromide (Br) → CC(=O)Br + CN(CO)C(=O)CC#N: ΔH 45.6 kJ/mol
  broken: C-O in CC(=O)OCN(C)C(=O)CC#N 423.9, Br-H in hydrogen bromide (Br) 364.7
  formed: C-Br in CC(=O)Br 290.0, O-H in CN(CO)C(=O)CC#N 453.0